# Tautomers, computed (gas phase, 298.15 K, ±0.4 kcal/mol)

tautomer A,tautomer B,ΔH (A to B) (kcal/mol),ΔG (A to B) (kcal/mol)
O=c1[nH]occ1C=NO,ON=Cc1conc1O,-3.8,-3.6
O=NCc1conc1O,ON=Cc1conc1O,-19.9,-18.7
O=NCc1co[nH]c1=O,ON=Cc1conc1O,-23.9,-22.6
O=NCc1cscn1,ON=Cc1cscn1,-18.5,-17.6
ON=C=C1NNC=C1F,ON=Cc1n[nH]cc1F,-53.3,-52.5
O=NCc1n[nH]cc1F,ON=Cc1n[nH]cc1F,-16.2,-15.9
O=NC=C1NNC=C1F,ON=Cc1n[nH]cc1F,-35.6,-36.0
ON=Cc1[nH]ncc1F,ON=Cc1n[nH]cc1F,3.1,2.6
O=NCc1nc(Cl)ns1,ON=Cc1nc(Cl)ns1,-20.2,-19.1
ON=C=C1N=C(Cl)NS1,ON=Cc1nc(Cl)ns1,-48.5,-46.9
ON=C=C1NC(Cl)=NS1,ON=Cc1nc(Cl)ns1,-43.0,-41.1
O=NC=C1NC(Cl)=NS1,ON=Cc1nc(Cl)ns1,-20.5,-20.6
O=NCc1ncc2scnc2c1Cl,ON=Cc1ncc2scnc2c1Cl,-14.4,-13.6
O=NC=C1NC=c2scnc2=C1Cl,ON=Cc1ncc2scnc2c1Cl,-24.1,-23.9